# Calculated enthalpies of isomers (isolated molecules, 298.15 K)

## C12H16F3N3OS (±1.3 kJ/mol)

isomer: ΔH relative to the lowest isomer listed (kJ/mol)
FC(F)(F)O[C@H]1CCCS[C@@H]1CCCc1nccnn1: 0.0
FC(F)(F)O[C@H]1CCCS[C@H]1CCCc1nccnn1: 3.3

## C13H21ClN6 (±1.3 kJ/mol)

Cl/C(=C/N1CNCCC[C@H]2CCCC[C@@H]21)n1cnnn1: 0.0
Cl/C(=C\N1CNCCC[C@H]2CCCC[C@@H]21)n1cnnn1: 2.6
Cl/C(=C/N1CNCCC[C@H]2CCCC[C@H]21)n1cnnn1: 6.6
Cl/C(=C\N1CNCCC[C@H]2CCCC[C@H]21)n1cnnn1: 24.9

## C7H7F3O4 (±1 kJ/mol)

COC(=O)[C@H]1C[C@H](C(F)(F)F)OC1=O: 0.0
COC(=O)[C@H]1C[C@@H](C(F)(F)F)OC1=O: 4.7

## C14H25N3O (±3 kJ/mol)

O=C(C1CCNCC1)[C@H]1CN[C@@H]2CCNC[C@H]2C1: 0.0
C[C@]12C[C@H]1C[C@H](C(=O)N[C@H]1CCCCN1)CCN2: 15.3
O=C(NC1CCC1)[C@H]1NCN[C@H]2CCCCC[C@H]21: 23.7
C(=N\C1CCCCC1)/[C@]12NCNC[C@@H]1CCCO2: 41.5
CN[C@H]1CCC[C@H]([C@H](C)c2cnoc2)CC[C@H]1N: 166.5
C#CN1CCC[C@H](O)C[C@@H]1NC[C@H]1CCCN1C: 239.8

## C14H21N3 (±1.1 kJ/mol)

c1cc(NC[C@H]2CC[C@@H]3CCC[C@H]3C2)cnn1: 0.0
c1cc(NC[C@H]2CC[C@@H]3CCC[C@@H]3C2)cnn1: 2.6
c1cc(NC[C@H]2CC[C@H]3CCC[C@H]3C2)cnn1: 2.9
c1cc(NC[C@H]2CC[C@H]3CCC[C@@H]3C2)cnn1: 7.9

## C12H12BF3O2 (±1.2 kJ/mol)

OB(O)/C(=C/c1ccc(C(F)(F)F)cc1)C1CC1: 0.0
OB(O)/C(=C\c1ccc(C(F)(F)F)cc1)C1CC1: 4.2